## Calculated geometry and vibrations (isolated molecules, Å, at the energy minimum)

### Br[C@@H]1[C@@H]2CCC[C@H]12, C6H9Br

Vibrational wavenumbers, cm⁻¹: 129, 136, 199, 391, 407, 590, 669, 712, 772, 798, 816, 887, 895, 984, 999, 1032, 1040, 1096, 1105, 1122, 1185, 1200, 1238, 1264, 1291, 1323, 1334, 1338, 1369, 1419, 1493, 1494, 1518, 3049, 3050, 3080, 3089, 3092, 3136, 3171, 3178, 3206
Zero-point energy: 360.6 kJ/mol
Entropy at 298.15 K (vibrations below 60 cm^-1 counted as 60): 345.0 J/(mol K)
Rotational constants (GHz): 3.297, 1.276, 1.221

16
Br[C@@H]1[C@@H]2CCC[C@H]12
H 1.833 -0.791 -0.114
C -1.098 -0.128 -0.501
C -0.261 -1.349 -0.187
C -0.476 1.035 -1.204
Br 1.162 0.930 -2.198
C 0.642 0.559 1.095
H 0.007 -1.904 -1.087
H 0.345 0.516 2.143
H 1.262 -1.520 1.373
H -0.853 -2.013 0.444
H 1.493 1.237 1.022
C -0.542 1.046 0.288
H -1.147 1.701 -1.721
H -2.160 -0.261 -0.647
C 0.987 -0.846 0.564
H -1.191 1.789 0.731

### C#CCn1ccc(S(=O)(=O)CN(CCCOC#C)C[N+](=O)[O-])c1C, C15H19N3O5S

Vibrational wavenumbers, cm⁻¹: 20, 28, 34, 40, 47, 50, 56, 77, 86, 90, 111, 122, 149, 151, 164, 169, 221, 229, 244, 267, 273, 280, 287, 305, 316, 332, 357, 364, 392, 412, 444, 462, 499, 517, 533, 537, 543, 559, 570, 596, 628, 634, 658, 667, 682, 689, 700, 730, 767, 778, 806, 842, 866, 874, 899, 924, 932, 948, 962, 972, 1005, 1036, 1057, 1065, 1089, 1093, 1120, 1122, 1158, 1178, 1189, 1208, 1213, 1245, 1272, 1285, 1306, 1322, 1342, 1352, 1357, 1368, 1380, 1388, 1389, 1405, 1416, 1424, 1426, 1434, 1464, 1466, 1475, 1482, 1493, 1502, 1503, 1506, 1517, 1542, 1586, 1617, 2184, 2220, 3028, 3034, 3040, 3046, 3070, 3072, 3088, 3104, 3105, 3108, 3119, 3137, 3146, 3157, 3172, 3258, 3278, 3460, 3476
Zero-point energy: 879.2 kJ/mol
Entropy at 298.15 K (vibrations below 60 cm^-1 counted as 60): 709.8 J/(mol K)
Rotational constants (GHz): 0.326, 0.169, 0.129

43
C#CCn1ccc(S(=O)(=O)CN(CCCOC#C)C[N+](=O)[O-])c1C
C 0.839 -1.697 -0.175
H -0.755 -3.256 -0.086
H 0.062 1.875 1.310
H -1.209 -2.423 -2.650
H 2.975 0.066 -0.400
C 0.434 -0.372 -3.506
S 1.520 -1.783 1.411
H -2.826 0.913 1.522
H -2.335 2.486 0.934
H -0.524 -0.529 -3.999
C 1.227 -0.833 -1.185
H -1.711 4.886 -2.069
H 2.874 0.114 -2.156
C 2.427 -1.199 -5.075
C -1.462 3.900 -1.771
C 1.523 -0.828 -4.371
C -1.167 2.780 -1.441
H 1.867 1.206 -1.196
O -0.024 0.777 4.794
H 1.543 -0.287 3.185
H -2.751 0.862 -0.916
N -0.934 -0.010 4.590
H 0.527 0.696 -3.312
O 0.823 -2.826 2.114
H -2.145 -0.571 2.994
C 1.092 -0.222 2.191
C -1.076 -0.618 3.178
C -1.824 0.846 -0.343
H -0.766 -1.653 3.297
O 2.953 -1.786 1.345
C -0.743 1.406 1.872
H -1.435 -0.166 -0.289
H -0.879 1.996 2.782
C -0.492 -2.081 -1.924
N -0.325 0.039 2.187
N 0.394 -1.075 -2.236
H 1.616 0.546 1.627
O -1.750 -0.385 5.412
C -2.011 1.448 1.030
H 3.221 -1.533 -5.695
C 2.295 0.202 -1.237
C -0.249 -2.486 -0.640
O -0.816 1.572 -1.106